## Heats of reaction (computed, isolated molecules, 298.15 K, ±3 kJ/mol)

reaction	ΔH (kJ/mol)	Gibbs energy of reaction (kJ/mol)	log10 K
CS(=O)(=O)c1cccc(CCCN)c1 + chlorine, ClCl → CS(=O)(=O)c1cc(CCCN)ccc1Cl + hydrogen chloride, Cl	-106.8	-103.9	18.2
CS(=O)(=O)c1cccc(CCCO)c1 → C=CCc1cccc(S(C)(=O)=O)c1 + water, O	41.7	-6.2	1.1
CS(=O)(=O)c1cccc(CCF)c1 + chlorine, ClCl → CS(=O)(=O)c1cc(Cl)cc(CCF)c1 + hydrogen chloride, Cl	-119.1	-116.9	20.5
CS(=O)(=O)c1cccc(CCN)c1 + methane, C → CCc1cccc(S(C)(=O)=O)c1 + methylamine, CN	23.0	13.2	-2.3
CS(=O)(=O)c1cccc(CCO)c1 + chlorine, ClCl → CS(=O)(=O)c1ccc(Cl)c(CCO)c1 + hydrogen chloride, Cl	-121.1	-119.2	20.9
CS(=O)(=O)c1cccc(CC[N+](=O)[O-])c1 + chlorine, ClCl → CS(=O)(=O)c1ccc(Cl)c(CC[N+](=O)[O-])c1 + hydrogen chloride, Cl	-124.1	-121.1	21.2
CS(=O)(=O)c1cccc(CCc2ccccc2)c1 + chlorine, ClCl → CS(=O)(=O)c1ccc(Cl)c(CCc2ccccc2)c1 + hydrogen chloride, Cl	-124.7	-121.5	21.3
CSCCc1cccc(-c2ccccc2)c1 + hydrogen peroxide, OO → CS(=O)CCc1cccc(-c2ccccc2)c1 + water, O	-221.5	-215.2	37.7
CSCCc1cccc(C#N)c1 + chlorine, ClCl → CSC(Cl)Cc1cccc(C#N)c1 + hydrogen chloride, Cl	-123.9	-121.9	21.3
CSCCc1cccc(C(=O)O)c1 + methylamine, CN → CNC(=O)c1cccc(CCSC)c1 + water, O	-23.1	-20.6	3.6
CSCCc1cccc(C(N)=O)c1 + methane, C → CCc1cccc(C(N)=O)c1 + dimethyl sulfide, CSC	17.6	6.7	-1.2
CSCCc1cccc(C2CC2)c1 + nitric acid, O[N+](=O)[O-] → CSCCc1ccc([N+](=O)[O-])c(C2CC2)c1 + water, O	-117.3	-110.6	19.4